Calculated geometry (isolated molecules, Å, at the energy minimum):

35
C13H17ClN2OS
C -0.0973 -0.9589 -1.6145
H -0.8341 -2.4176 0.4667
O -2.4526 -1.6434 2.3067
C 0.4107 2.4983 1.7061
C 1.2555 1.3812 -0.9628
H -1.7586 0.2057 1.6761
H -3.2946 -1.2939 2.6079
H -2.7138 -1.1154 -2.9198
H 0.0300 -1.4975 1.6860
C 2.3816 0.9454 1.8731
H 3.7485 -0.5538 2.1332
C 0.4742 -0.1822 -2.6212
H -2.6358 -2.7356 -3.6397
H -1.5219 -1.4841 -4.2068
N 2.8101 -0.4462 1.7734
H 0.3636 0.4130 2.1594
S -0.9154 -2.4658 -2.0722
H 1.7889 2.2925 -0.7338
C -0.6234 -1.4126 0.8199
H 2.4947 1.2612 2.9110
H 2.9724 1.6359 1.2572
N -3.6933 -0.5015 -0.6496
C 0.9087 1.0718 1.4861
H 0.4189 -0.4902 -3.6544
C -2.9055 -0.6575 0.1828
Cl 1.8381 1.9561 -3.5331
H -0.6400 2.5943 1.4333
C 0.7026 0.6056 0.0561
H 0.5204 2.7778 2.7538
C -1.9397 -0.8042 1.2947
C 1.1330 0.9857 -2.2839
C -2.0522 -1.8680 -3.3399
H 2.8372 -0.7318 0.8020
C 0.0165 -0.5808 -0.2633
H 0.9728 3.2164 1.1096
SMILES: CSc1cc(Cl)cc([C@H](C)CN)c1C[C@H](O)C#N